**Conformers of CSCCCP(C)(C)=O (calculated, gas phase, atoms numbered as in the SMILES, hydrogens last, ±0.4 kJ/mol)**

conformer,shape,relative energy (kJ/mol)
1,C1-S2-C3-C4 -54°; S2-C3-C4-C5 -57°; C3-C4-C5-P6 151°; C4-C5-P6-C7 70°,0.00
2,C1-S2-C3-C4 126°; S2-C3-C4-C5 -62°; C3-C4-C5-P6 -66°; C4-C5-P6-C7 -177°,1.60
3,C1-S2-C3-C4 -71°; S2-C3-C4-C5 -64°; C3-C4-C5-P6 -179°; C4-C5-P6-C7 177°,1.76
4,C1-S2-C3-C4 71°; S2-C3-C4-C5 65°; C3-C4-C5-P6 77°; C4-C5-P6-C7 79°,2.31
5,C1-S2-C3-C4 -68°; S2-C3-C4-C5 -177°; C3-C4-C5-P6 -173°; C4-C5-P6-C7 -70°,3.56